**Electron affinities of radicals, computed (isolated molecules, 298.15 K, ±1.9 kJ/mol)**

| radical | anion | electron affinity (kJ/mol) |
| --- | --- | --- |
| COCCC(O)C[O] | COCCC(O)C[O-] | 231.7 |
| COCCC([O])CO | COCCC([O-])CO | 239.7 |
| [NH]C(=O)c1ncc(Br)cn1 | [NH-]C(=O)c1ncc(Br)cn1 | 299.3 |